**Calculated bond dissociation enthalpy by substituent (gas phase, 298.15 K, ±0.5 kcal/mol)**

substituent,molecule,product,bond dissociation enthalpy (kcal/mol)
methylthio,CSCOc1cccc(F)c1,CSC[O] + Fc1c[c]ccc1,99.7
acetoxy,CC(=O)OCOc1cccc(F)c1,CC(=O)OC[O] + Fc1c[c]ccc1,99.8
bromo,Fc1cccc(OCBr)c1,Fc1c[c]ccc1 + [O]CBr,100.0
hydroxy,OCOc1cccc(F)c1,[O]CO + Fc1c[c]ccc1,100.1
methoxy,COCOc1cccc(F)c1,COC[O] + Fc1c[c]ccc1,100.7
carbamoyl,NC(=O)COc1cccc(F)c1,NC(=O)C[O] + Fc1c[c]ccc1,100.9
nitro,O=[N+]([O-])COc1cccc(F)c1,[O]C[N+](=O)[O-] + Fc1c[c]ccc1,100.9
acetyl,CC(=O)COc1cccc(F)c1,CC(=O)C[O] + Fc1c[c]ccc1,101.1
amino,NCOc1cccc(F)c1,NC[O] + Fc1c[c]ccc1,101.5
dimethylamino,CN(C)COc1cccc(F)c1,CN(C)C[O] + Fc1c[c]ccc1,101.7
cyclopropyl,Fc1cccc(OCC2CC2)c1,Fc1c[c]ccc1 + [O]CC1CC1,101.8
methylsulfonyl,CS(=O)(=O)COc1cccc(F)c1,CS(=O)(=O)C[O] + Fc1c[c]ccc1,101.9
H,COc1cccc(F)c1,C[O] + Fc1c[c]ccc1,102.1
vinyl,C=CCOc1cccc(F)c1,C=CC[O] + Fc1c[c]ccc1,102.2
hydroxymethyl,OCCOc1cccc(F)c1,[O]CCO + Fc1c[c]ccc1,102.3
isopropyl,CC(C)COc1cccc(F)c1,CC(C)C[O] + Fc1c[c]ccc1,102.3
cyano,N#CCOc1cccc(F)c1,N#CC[O] + Fc1c[c]ccc1,102.3
aminomethyl,NCCOc1cccc(F)c1,NCC[O] + Fc1c[c]ccc1,102.4
benzyl,Fc1cccc(OCCc2ccccc2)c1,Fc1c[c]ccc1 + [O]CCc1ccccc1,102.4
methyl,CCOc1cccc(F)c1,CC[O] + Fc1c[c]ccc1,102.5

substituent,molecule,product,bond dissociation enthalpy (kcal/mol)
dimethylamino,CN(C)c1ccc(N)nc1,CN(C)c1c[c]c(N)nc1 + [H],112.3
tert-butyl,CC(C)(C)c1ccc(N)nc1,CC(C)(C)c1c[c]c(N)nc1 + [H],112.5
isopropyl,CC(C)c1ccc(N)nc1,CC(C)c1c[c]c(N)nc1 + [H],112.5
amino,Nc1ccc(N)nc1,Nc1c[c]c(N)nc1 + [H],112.6
aminomethyl,NCc1ccc(N)nc1,NCc1c[c]c(N)nc1 + [H],112.6
methyl,Cc1ccc(N)nc1,Cc1c[c]c(N)nc1 + [H],112.6
benzyl,Nc1ccc(Cc2ccccc2)cn1,Nc1[c]cc(Cc2ccccc2)cn1 + [H],112.6
hydroxy,Nc1ccc(O)cn1,Nc1[c]cc(O)cn1 + [H],112.7
hydroxymethyl,Nc1ccc(CO)cn1,Nc1[c]cc(CO)cn1 + [H],112.8
acetoxy,CC(=O)Oc1ccc(N)nc1,CC(=O)Oc1c[c]c(N)nc1 + [H],112.8
fluoro,Nc1ccc(F)cn1,Nc1[c]cc(F)cn1 + [H],112.8
bromo,Nc1ccc(Br)cn1,Nc1[c]cc(Br)cn1 + [H],112.8
H,Nc1ccccn1,Nc1[c]cccn1 + [H],112.9
chloro,Nc1ccc(Cl)cn1,Nc1[c]cc(Cl)cn1 + [H],112.9
acetyl,CC(=O)c1ccc(N)nc1,CC(=O)c1c[c]c(N)nc1 + [H],112.9
ethynyl,C#Cc1ccc(N)nc1,C#Cc1c[c]c(N)nc1 + [H],113.0
carbamoyl,NC(=O)c1ccc(N)nc1,NC(=O)c1c[c]c(N)nc1 + [H],113.1
formyl,Nc1ccc(C=O)cn1,Nc1[c]cc(C=O)cn1 + [H],113.3
carboxy,Nc1ccc(C(=O)O)cn1,Nc1[c]cc(C(=O)O)cn1 + [H],113.3
trifluoromethyl,Nc1ccc(C(F)(F)F)cn1,Nc1[c]cc(C(F)(F)F)cn1 + [H],113.5